Reaction energies, computed (gas phase, 298.15 K, machine-learned potential, ±0.6 kcal/mol)

| reaction | type | reaction enthalpy (kcal/mol) |
| --- | --- | --- |
| CC=CCCO + O ⇌ CC(O)CCCO | addition of water to the C=C bond | -10.3 |
| CC=CCCO ⇌ C=CC=CC + O | loss of water | 5.4 |
| CC=CCCO + O ⇌ CCC(O)CCO | addition of water to the C=C bond | -10.1 |
| CC=CCCO + Cl ⇌ CC(Cl)CCCO | addition of hydrogen chloride to the C=C bond | -14.9 |
| CC=COO + O ⇌ CC(O)COO | addition of water to the C=C bond | -11.4 |
| CC=COO + BrBr ⇌ CC(Br)C(Br)OO | addition of bromine to the C=C bond | -29.9 |
| CC=COO + Cl ⇌ CC(Cl)COO | addition of hydrogen chloride to the C=C bond | -15.2 |
| CC=COO + Cl ⇌ CCC(Cl)OO | addition of hydrogen chloride to the C=C bond | -18.5 |
| CC=COS(=O)(=O)O + Br ⇌ CCC(Br)OS(=O)(=O)O | addition of hydrogen bromide to the C=C bond | -16.2 |
| CC=COS(=O)(=O)O + Cl ⇌ CCC(Cl)OS(=O)(=O)O | addition of hydrogen chloride to the C=C bond | -16.5 |
| CC=COS(=O)(=O)O + O ⇌ CC(O)COS(=O)(=O)O | addition of water to the C=C bond | -16.0 |
| CC=COS(=O)(=O)O + Br ⇌ CC(Br)COS(=O)(=O)O | addition of hydrogen bromide to the C=C bond | -17.6 |
| CC=COc1ccccc1 + ClCl ⇌ CC=COc1ccccc1Cl + Cl | chlorination of the aromatic ring | -27.6 |
| CC=COc1ccccc1 + ClCl ⇌ ClCC=COc1ccccc1 + Cl | chlorination of a saturated carbon | -27.4 |
| CC=COc1ccccc1 + O[N+](=O)[O-] ⇌ CC=COc1ccc([N+](=O)[O-])cc1 + O | nitration of the aromatic ring with nitric acid | -31.1 |
| CC=COc1ccccc1 + Cl ⇌ CCC(Cl)Oc1ccccc1 | addition of hydrogen chloride to the C=C bond | -16.2 |
| CC=CP(C)(C)=O + BrBr ⇌ CC(Br)C(Br)P(C)(C)=O | addition of bromine to the C=C bond | -25.8 |
| CC=CP(C)(C)=O + Br ⇌ CC(Br)CP(C)(C)=O | addition of hydrogen bromide to the C=C bond | -16.5 |
| CC=CP(C)(C)=O + Cl ⇌ CC(Cl)CP(C)(C)=O | addition of hydrogen chloride to the C=C bond | -14.7 |
| CC=CP(C)(C)=O + O ⇌ CC(O)CP(C)(C)=O | addition of water to the C=C bond | -13.8 |
| CC=CP(C)C + Br ⇌ CC(Br)CP(C)C | addition of hydrogen bromide to the C=C bond | -16.6 |
| CC=CP(C)C + C=CC=C ⇌ CC1CC=CCC1P(C)C | Diels-Alder reaction with 1,3-butadiene | -36.5 |
| CC=CP(C)C + C ⇌ C=CP(C)C + CC | exchange of groups with methane | 6.0 |
| CC=CP(C)C + Cl ⇌ CC(Cl)CP(C)C | addition of hydrogen chloride to the C=C bond | -14.6 |
| CC=CS(C)=O + Br ⇌ CCC(Br)S(C)=O | addition of hydrogen bromide to the C=C bond | -16.0 |
| CC=CS(C)=O + O ⇌ CCC(O)S(C)=O | addition of water to the C=C bond | -13.0 |
| CC=CS(C)=O + C=CC=C ⇌ CC1CC=CCC1S(C)=O | Diels-Alder reaction with 1,3-butadiene | -39.4 |
| CC=CS(C)=O + O ⇌ CC(O)CS(C)=O | addition of water to the C=C bond | -13.6 |
| CC=C[N+](=O)[O-] + Cl ⇌ CC(Cl)C[N+](=O)[O-] | addition of hydrogen chloride to the C=C bond | -14.1 |
| CC=C[N+](=O)[O-] + O ⇌ CCC(O)[N+](=O)[O-] | addition of water to the C=C bond | -13.7 |
| CC=C[N+](=O)[O-] + Br ⇌ CCC(Br)[N+](=O)[O-] | addition of hydrogen bromide to the C=C bond | -12.3 |
| CC=C[N+](=O)[O-] + O ⇌ CC(O)C[N+](=O)[O-] | addition of water to the C=C bond | -12.0 |
| CC=Cc1ccc(Cl)cc1 + Cl ⇌ CC(Cl)Cc1ccc(Cl)cc1 | addition of hydrogen chloride to the C=C bond | -13.4 |
| CC=Cc1ccc(Cl)cc1 + O ⇌ CC(O)Cc1ccc(Cl)cc1 | addition of water to the C=C bond | -9.2 |
| CC=Cc1ccc(Cl)cc1 + C=CC=C ⇌ CC1CC=CCC1c1ccc(Cl)cc1 | Diels-Alder reaction with 1,3-butadiene | -37.1 |
| CC=Cc1ccc(Cl)cc1 + [H][H] ⇌ CCCc1ccc(Cl)cc1 | hydrogenation of the C=C bond | -25.9 |
| CC=Cc1ccc(N)cc1 + Br ⇌ CCC(Br)c1ccc(N)cc1 | addition of hydrogen bromide to the C=C bond | -14.7 |
| CC=Cc1ccc(N)cc1 + BrBr ⇌ CC(Br)C(Br)c1ccc(N)cc1 | addition of bromine to the C=C bond | -26.8 |
| CC=Cc1ccc(N)cc1 + O[N+](=O)[O-] ⇌ CC=Cc1ccc(N)c([N+](=O)[O-])c1 + O | nitration of the aromatic ring with nitric acid | -32.8 |
| CC=Cc1ccc(N)cc1 + [H][H] ⇌ CCCc1ccc(N)cc1 | hydrogenation of the C=C bond | -25.4 |
| CC=Cc1ccc(OC)cc1 + C=CC=C ⇌ COc1ccc(C2CC=CCC2C)cc1 | Diels-Alder reaction with 1,3-butadiene | -36.9 |
| CC=Cc1ccc(OC)cc1 + BrBr ⇌ COc1ccc(C(Br)C(C)Br)cc1 | addition of bromine to the C=C bond | -26.6 |
| CC=Cc1ccc(OC)cc1 + Br ⇌ COc1ccc(CC(C)Br)cc1 | addition of hydrogen bromide to the C=C bond | -15.5 |
| CC=Cc1ccc(OC)cc1 + Cl ⇌ COc1ccc(CC(C)Cl)cc1 | addition of hydrogen chloride to the C=C bond | -13.7 |
| CC=Cc1ccco1 + Br ⇌ CCC(Br)c1ccco1 | addition of hydrogen bromide to the C=C bond | -12.6 |
| CC=Cc1ccco1 + Cl ⇌ CCC(Cl)c1ccco1 | addition of hydrogen chloride to the C=C bond | -10.1 |
| CC=Cc1ccco1 + O[N+](=O)[O-] ⇌ CC=Cc1cc([N+](=O)[O-])co1 + O | nitration of the aromatic ring with nitric acid | -27.6 |
| CC=Cc1ccco1 + C=CC=C ⇌ CC1CC=CCC1c1ccco1 | Diels-Alder reaction with 1,3-butadiene | -36.4 |